Computed heats of reaction (isolated molecules, 298.15 K, from a machine-learned potential, ±0.02 eV):

reaction: heat of reaction (eV)
- C#CC(=C)C=CSC + [H][H] = C=CC(=C)C=CSC: -1.718
- C#CC(=C)C=CSC + C=C = C#CC1=CC(SC)CCC1: -1.756
- C#CC(=C)C=CSC + BrBr = C#CC(Br)(C=CSC)CBr: -0.833
- C#CC(=C)C=CSC + C=CC=C = C#CC1(C=CSC)CC=CCC1: -1.445
- C#CC(=C)C=CSC + Cl = C#CC(=C)C(Cl)CSC: -0.430
- C#CC(=C)C=CSC + [H][H] = C#CC(C)C=CSC: -1.004
- C#CC(=C)C=CSC + C = C#C + C=C(C)C=CSC: 0.328
- C#CC(=C)C=CSC + Br = C#CC(C)(Br)C=CSC: -0.431
- O=CCC(=O)OO + OO = O=C(O)CC(=O)OO + O: -3.797
- O=CCC(=O)OO + [H][H] = O=CCC(=O)O + O: -3.421
- O=CCC(=O)OO + C#N = N#CC(O)CC(=O)OO: -0.655
- O=CCC(=O)OO + C = C=O + CCC(=O)OO: 0.295
- O=CCC(=O)OO + NO = O=C(CC=NO)OO + O: -0.633
- O=CCC(=O)OO + CO = COC(O)CC(=O)OO: -0.702
- O=CCC(=O)OO + [H][H] = O=C(CCO)OO: -0.929
- O=CCC(=O)OO + O = O=C(CC(O)O)OO: -0.491